**Geometry (computed, isolated molecules, Å, at the energy minimum)**

45
C14H21N7OS2
H 2.0888 -0.0262 1.9832
N -1.3356 -3.2714 -2.0029
C 2.1473 -2.3523 -2.4831
C -0.3682 -5.0515 -3.7910
H 2.8672 -2.5248 -1.6854
H 0.5185 -0.7938 1.7308
N -1.6605 -5.1034 -3.3731
H -2.7602 3.0525 0.3365
H 3.3885 0.4627 -0.4405
N 1.3574 -0.4149 -0.7137
H -0.6990 -6.7834 -5.0905
H -3.5836 2.1959 1.6465
C -1.8731 2.9258 3.6694
C 0.4911 -4.0952 -3.3184
C -2.9194 3.0307 1.4154
H -1.6934 0.7686 2.0971
H -3.4249 3.9547 1.6976
C 1.0589 0.1527 1.6718
H 1.7052 2.2524 -0.7955
C 0.3697 1.2210 2.5018
H -0.4260 4.0464 0.7389
C 1.0206 0.6448 0.2268
H 0.2071 0.8886 3.5270
H 3.6959 1.3649 0.8994
N 3.3168 1.3919 -0.0364
N -2.1191 -4.2489 -2.5154
H -0.5807 -1.2355 -0.7708
C -0.0827 -3.2037 -2.3970
N 0.7987 -2.2561 -1.9469
S -0.6689 1.3192 0.0205
C 0.4640 -1.2414 -1.0728
H -2.5067 2.0878 3.9660
C -0.6902 4.0731 1.7950
C -1.5941 2.9002 2.1654
H -2.3894 3.8483 3.9365
H 0.2322 4.0760 2.3744
H 2.4124 -1.4379 -3.0105
H -0.9504 2.8805 4.2478
C 0.0662 -6.0635 -4.7708
C -0.9656 1.5370 1.8236
H -1.2111 5.0098 1.9968
O 1.2045 -6.0820 -5.1867
H 0.9958 2.1109 2.5214
N 1.9451 1.7651 0.0578
S 2.1509 -3.7756 -3.6459

Structure: CC(C)(C)[C@@H]1CC[C@](/N=C/N2CSc3c(C=O)nnnc32)(NN)S1